**Acidities of CC(=O)Nc1ccc(OC(C)=O)c(C(C)(C)C)c1, computed (isolated molecules, 298.15 K, ±3 kJ/mol)**

ion formed,atom,deprotonation enthalpy (kJ/mol)
CC(=O)[N-]c1ccc(OC(C)=O)c(C(C)(C)C)c1,N,1443
[CH2-]C(=O)Oc1ccc(NC(C)=O)cc1C(C)(C)C,C,1491
[CH2-]C(=O)Nc1ccc(OC(C)=O)c(C(C)(C)C)c1,C,1529